Calculated geometry (gas phase, Å, at the energy minimum):

34
C11H13ClN6O3
O 0.278 -1.025 2.880
N 1.716 3.571 -2.707
N -4.830 0.319 -1.464
N -0.310 3.134 -2.217
H 2.501 -2.523 -0.903
C -2.093 0.070 2.294
H -1.245 -1.108 -0.543
C 0.454 2.114 -1.782
O -0.003 1.021 -1.156
Cl 3.183 1.488 -1.804
H -1.954 0.929 -1.842
H 2.476 4.110 -3.085
C 1.768 2.372 -2.085
C 0.103 -0.756 1.705
H 2.853 -0.960 1.746
H -3.281 -1.485 0.579
H 1.508 -3.645 1.098
N -1.040 -0.092 1.290
H 4.070 -2.275 -0.008
C -1.412 0.998 -0.898
H -2.203 -0.846 2.880
H -1.911 0.914 2.952
C 2.998 -2.382 0.045
H -1.713 1.908 -0.379
C -3.109 -0.425 0.364
N 0.466 4.029 -2.784
H 0.972 -0.452 -0.096
O -3.252 0.348 1.536
H 3.069 -3.421 2.018
C -1.635 -0.226 -0.033
C 2.403 -3.063 1.249
C 2.270 -1.584 1.082
N 0.990 -1.065 0.705
C -4.085 0.008 -0.638

Structure: N#C[C@@H]1OCN(C(=O)NC2CC2)[C@@H]1COc1nn[nH]c1Cl